# Acidities (computed, isolated molecules, 298.15 K, machine-learned potential, ±0.6 kcal/mol)

## CC(=O)Nc1cccc(Cc2ccc(N)cc2)c1

| ion formed | atom | deprotonation enthalpy (kcal/mol) |
| --- | --- | --- |
| CC(=O)[N-]c1cccc(Cc2ccc(N)cc2)c1 | N | 348.1 |
| CC(=O)Nc1cccc(Cc2ccc([NH-])cc2)c1 | N | 360.8 |
| [CH2-]C(=O)Nc1cccc(Cc2ccc(N)cc2)c1 | C | 366.7 |

## CC(=O)OCc1cccc(C(=O)OO)c1

| ion formed | atom | deprotonation enthalpy (kcal/mol) |
| --- | --- | --- |
| CC(=O)OCc1cccc(C(=O)O[O-])c1 | O | 354.3 |
| [CH2-]C(=O)OCc1cccc(C(=O)OO)c1 | C | 361.6 |